Tautomeric equilibria, computed (isolated molecules, 298.15 K, ±0.014 eV)

tautomer A: tautomer B | ΔH (A to B) (eV) | ΔG (A to B) (eV)
OC(O)=CC1COOO1: O=C(O)CC1COOO1 | -0.942 | -0.958
OC=C1COOO1: O=CC1COOO1 | -0.349 | -0.356
[O-][N+](O)=C1COOO1: O=[N+]([O-])C1COOO1 | -0.787 | -0.762
CC(O)=CC1CS1: CC(=O)CC1CS1 | -0.407 | -0.436
C=C(O)CC1CS1: CC(=O)CC1CS1 | -0.489 | -0.556
C=C(O)OC1CS1: CC(=O)OC1CS1 | -1.072 | -1.104
COC(O)=C1CS1: COC(=O)C1CS1 | -1.559 | -1.524